Bonds broken and formed, computed (gas phase, 298.15 K, bond dissociation enthalpies in kcal/mol, machine-learned potential, ±0.6 kcal/mol)

C=CCOCC=CCC(=O)O + ClCl -> O=C(O)CC=CCOCCl + C=CCl
Broken: C-C in C=CCOCC=CCC(=O)O 97.9, Cl-Cl in ClCl 57.8
Formed: C-Cl in O=C(O)CC=CCOCCl 83.2, C-Cl in C=CCl 94.6
ΔH = 155.7 - 177.8 = -22.1 kcal/mol